Isomers, computed (gas phase, 298.15 K)

**C4H7NO2S (±0.8 kJ/mol)**

isomer	enthalpy above the lowest of these (kJ/mol)
O=C(O)C/N=C/CS	0.0
O=C(O)C/N=C\CS	10.6

**C6H9NO (±0.8 kJ/mol)**

isomer	enthalpy above the lowest of these (kJ/mol)
N#C[C@H]1CCC[C@H]1O	0.0
N#C[C@H]1CCC[C@@H]1O	6.0

**C11H8F3NO2 (±1.1 kJ/mol)**

isomer	enthalpy above the lowest of these (kJ/mol)
C=C(/C=C\[N+](=O)[O-])c1ccc(C(F)(F)F)cc1	18.9
C=C(/C=C/[N+](=O)[O-])c1ccc(C(F)(F)F)cc1	0.0

**C4H11ClN2O (±1.5 kJ/mol)**

isomer	enthalpy above the lowest of these (kJ/mol)
NCC[C@](N)(O)CCl	0.0
CN(C)C[C@](N)(O)Cl	36.2

**C7H9NO2 (±1.9 kJ/mol)**

isomer	enthalpy above the lowest of these (kJ/mol)
OCCc1cnccc1O	0.0
C=C(CC#N)CO/C=C\O	181.6
C=CO[C@H](C#N)/C=C/OC	233.2
COc1cccnc1OC	78.7
C#CCC/C(=N/O)[C@H]1CO1	433.8

**C12H15N (±1 kJ/mol)**

isomer	enthalpy above the lowest of these (kJ/mol)
N#CC[C@@H]1C=C[C@@H](C2CCC2)C=C1	1.9
N#CC[C@@H]1C=C[C@H](C2CCC2)C=C1	0.0

**C7H7FN4O2 (±3 kJ/mol)**

isomer	enthalpy above the lowest of these (kJ/mol)
CO/N=C\CC(=O)c1cnnc(F)n1	129.7
COc1n[nH]c2cnc(NO)c(F)c12	67.1
CC(=O)N[C@H](C#N)Nc1cnoc1F	0.0
C#Cc1n[nH]c([C@H](F)CO/C=N\O)n1	192.2

**C10H14N4 (±1 kJ/mol)**

isomer	enthalpy above the lowest of these (kJ/mol)
c1nnc2c(n1)CN[C@H]1CCCC[C@H]21	0.0
c1nnc2c(n1)CN[C@H]1CCCC[C@@H]21	1.5